Tautomers (computed, gas phase, 298.15 K, ±3 kJ/mol):

tautomer A	tautomer B	ΔH (A to B) (kJ/mol)	ΔG (A to B) (kJ/mol)
[O-][N+](O)=CC=NCCl	O=[N+]([O-])CC=NCCl	-14	-19
O=[N+]([O-])C=CNCCl	O=[N+]([O-])CC=NCCl	34	30
[O-][N+](O)=C=CNCCl	O=[N+]([O-])CC=NCCl	-155	-153
CS(=O)(=O)CS(=O)(=O)NC=C(O)O	CS(=O)(=O)CS(=O)(=O)NCC(=O)O	-80	-80
CC(C)=C1C=C(O)C(OC(O)S(N)(=O)=O)=CC1	CC(C)c1ccc(OC(O)S(N)(=O)=O)c(O)c1	-123	-118
CC(C)=C1CC=C(OC(O)S(N)(=O)=O)C(=O)C1	CC(C)c1ccc(OC(O)S(N)(=O)=O)c(O)c1	-89	-84
CC(C)C1=CC(=O)C(OC(O)S(N)(=O)=O)=CC1	CC(C)c1ccc(OC(O)S(N)(=O)=O)c(O)c1	-61	-58
CC(C)=C1C=CC(OC(O)S(N)(=O)=O)=C(O)C1	CC(C)c1ccc(OC(O)S(N)(=O)=O)c(O)c1	-122	-112